**Reaction thermochemistry (calculated, isolated molecules, 298.15 K, ±3 kJ/mol)**

reaction	reaction enthalpy (kJ/mol)	Gibbs energy of reaction (kJ/mol)	log10 K
CCc1cc(S)cc(C(F)(F)F)c1 + chlorine, ClCl -> CC(Cl)c1cc(S)cc(C(F)(F)F)c1 + hydrogen chloride, Cl	-122.3	-118.2	20.7
CCc1cc(S)cc(C(F)(F)F)c1 + chlorine, ClCl -> CCc1cc(S)c(Cl)c(C(F)(F)F)c1 + hydrogen chloride, Cl	-108.3	-104.5	18.3
CCc1cc(S)cc(C(F)(F)F)c1 + nitric acid, O[N+](=O)[O-] -> CCc1cc(S)c([N+](=O)[O-])c(C(F)(F)F)c1 + water, O	-88.4	-79.7	14.0
CCc1cc(S)cc(C(F)(F)F)c1 + chlorine, ClCl -> CCc1cc(C(F)(F)F)cc(S)c1Cl + hydrogen chloride, Cl	-121.2	-117.1	20.5
CCc1cc(S)cc(C(F)(F)F)c1 + methane, C -> ethane, CC + Cc1cc(S)cc(C(F)(F)F)c1	11.3	5.6	-1.0
CCc1cc(S)cc(C(F)(F)F)c1 + methane, C -> CCc1cc(C)cc(S)c1 + fluoroform, FC(F)F	21.6	10.4	-1.8
CCc1cc(S)cc(C(F)(F)F)c1 + nitric acid, O[N+](=O)[O-] -> CCc1cc(C(F)(F)F)cc(S)c1[N+](=O)[O-] + water, O	-104.5	-95.7	16.8
CCc1cc(S)cc(C(F)(F)F)c1 + chlorine, ClCl -> FC(F)(F)c1cc(S)cc(CCCl)c1 + hydrogen chloride, Cl	-117.8	-113.7	19.9
COC(=O)C(N)C(=O)NCCN + methane, C -> CC(=O)NCCN + COC(=O)CN	17.1	1.3	-0.2
COC(=O)C(N)C(=O)NCCN + chlorine, ClCl -> COC(=O)C(N)C(=O)NCC(N)Cl + hydrogen chloride, Cl	-145.2	-141.2	24.7
COC(=O)C(N)C(=O)NCCN + methane, C -> CC(N)C(=O)NCCN + methyl formate, COC=O	29.8	20.3	-3.6
COC(=O)C(N)C(=O)NCCN + water, O -> methanol, CO + NCCNC(=O)C(N)C(=O)O	0.6	-1.0	0.2
COC(=O)C(N)C(=O)NCCN + water, O -> COC(=O)C(N)C(=O)O + NCCN	39.9	34.7	-6.1
COC(=O)C(N)C(=O)NCCN + chlorine, ClCl -> COC(=O)C(N)(Cl)C(=O)NCCN + hydrogen chloride, Cl	-111.3	-107.8	18.9
CSCC=Cc1cccc(C)c1 + hydrogen peroxide, OO -> Cc1cccc(C=CCS(C)=O)c1 + water, O	-217.8	-210.7	36.9
CSCC=Cc1cccc(C)c1 + hydrogen bromide, Br -> CSCCC(Br)c1cccc(C)c1	-59.1	-11.2	2.0
CSCC=Cc1cccc(C)c1 + hydrogen chloride, Cl -> CSCC(Cl)Cc1cccc(C)c1	-52.1	-4.2	0.7
CSCC=Cc1cccc(C)c1 + water, O -> CSCCC(O)c1cccc(C)c1	-29.3	20.2	-3.5
CSCC=Cc1cccc(C)c1 + nitric acid, O[N+](=O)[O-] -> CSCC=Cc1ccc([N+](=O)[O-])c(C)c1 + water, O	-121.2	-111.4	19.5
CSCC=Cc1cccc(C)c1 + chlorine, ClCl -> CSCC=Cc1cc(C)cc(Cl)c1 + hydrogen chloride, Cl	-124.0	-121.1	21.2
CSCC=Cc1cccc(C)c1 + 1,3-butadiene, C=CC=C -> CSCC1CC=CCC1c1cccc(C)c1	-152.3	-87.2	15.3
CSCC=Cc1cccc(C)c1 + chlorine, ClCl -> CSCC=Cc1ccc(Cl)c(C)c1 + hydrogen chloride, Cl	-126.5	-121.3	21.3